Deprotonation enthalpies of CN(C)c1cccc2cc(C(F)(F)F)[nH]c12, calculated (isolated molecules, 298.15 K, ±0.03 eV)

| ion formed | atom | deprotonation enthalpy (eV) |
| --- | --- | --- |
| CN(C)c1cccc2cc(C(F)(F)F)[n-]c12 | N | 14.612 |